Calculated conformers of Cc1cccc(OCO)c1 (isolated molecules, atoms numbered as in the SMILES, hydrogens last, from a machine-learned potential, ±0.1 kcal/mol)

conformer: shape | ΔE (kcal/mol)
1: C5-C6-O7-C8 12°; C6-O7-C8-O9 -75°; O7-C8-O9-H19 -62° | 0.00
2: C5-C6-O7-C8 -167°; C6-O7-C8-O9 -76°; O7-C8-O9-H19 -62° | 0.02
3: C5-C6-O7-C8 6°; C6-O7-C8-O9 74°; O7-C8-O9-H19 -68° | 1.33
4: C5-C6-O7-C8 174°; C6-O7-C8-O9 -74°; O7-C8-O9-H19 68° | 1.47
5: C5-C6-O7-C8 -177°; C6-O7-C8-O9 179°; O7-C8-O9-H19 -62° | 2.10